Conformers (calculated, isolated molecules, atoms numbered as in the SMILES, hydrogens last, from a machine-learned potential, ±0.4 kJ/mol)

C=CC(=O)OCCc1ccccc1:

| conformer | shape | ΔE (kJ/mol) |
| --- | --- | --- |
| 1 | C1-C2-C3-O4 0°; C2-C3-O5-C6 179°; C3-O5-C6-C7 -82°; O5-C6-C7-C8 -177°; C6-C7-C8-C9 -85° | 0.00 |
| 2 | C1-C2-C3-O4 1°; C2-C3-O5-C6 -179°; C3-O5-C6-C7 79°; O5-C6-C7-C8 58°; C6-C7-C8-C9 79° | 1.52 |
| 3 | C1-C2-C3-O4 -1°; C2-C3-O5-C6 177°; C3-O5-C6-C7 -79°; O5-C6-C7-C8 -57°; C6-C7-C8-C9 94° | 1.53 |
| 4 | C1-C2-C3-O4 179°; C2-C3-O5-C6 178°; C3-O5-C6-C7 -81°; O5-C6-C7-C8 -178°; C6-C7-C8-C9 -85° | 2.20 |
| 5 | C1-C2-C3-O4 0°; C2-C3-O5-C6 -179°; C3-O5-C6-C7 -176°; O5-C6-C7-C8 -179°; C6-C7-C8-C9 -82° | 2.29 |

CCc1ccc(SC)cc1:

| conformer | shape | ΔE (kJ/mol) |
| --- | --- | --- |
| 1 | C1-C2-C3-C4 94°; C5-C6-S7-C8 0° | 0.00 |
| 2 | C1-C2-C3-C4 -94°; C5-C6-S7-C8 175° | 0.18 |
| 3 | C1-C2-C3-C4 85°; C5-C6-S7-C8 -76° | 3.09 |
| 4 | C1-C2-C3-C4 -99°; C5-C6-S7-C8 -97° | 3.24 |

NC(=O)[C@@H]1Cc2ccc(OC(F)(F)F)cc21:

| conformer | shape | ΔE (kJ/mol) |
| --- | --- | --- |
| 1 | H17-N1-C2-O3 -1°; N1-C2-C4-C5 88°; C8-C9-O10-C11 93°; C9-O10-C11-F12 -60° | 0.00 |
| 2 | H17-N1-C2-O3 -179°; N1-C2-C4-C5 90°; C8-C9-O10-C11 -178°; C9-O10-C11-F12 60° | 2.00 |
| 3 | H17-N1-C2-O3 180°; N1-C2-C4-C5 -174°; C8-C9-O10-C11 97°; C9-O10-C11-F12 -58° | 2.49 |
| 4 | H17-N1-C2-O3 1°; N1-C2-C4-C5 91°; C8-C9-O10-C11 10°; C9-O10-C11-F12 174° | 3.67 |
| 5 | H17-N1-C2-O3 -179°; N1-C2-C4-C5 -174°; C8-C9-O10-C11 178°; C9-O10-C11-F12 -179° | 5.23 |